Geometry, calculated (isolated molecules, Å, at the energy minimum)

34
C15H17NO
H 3.341 1.947 -3.080
C -2.860 1.450 3.743
C 1.839 -0.413 -0.322
H -0.165 -2.172 2.928
H -2.533 1.774 1.120
C -2.093 0.609 2.869
H -2.522 -3.952 -0.738
H 0.324 2.728 -0.935
H 0.646 0.711 -2.358
H 0.532 3.197 -2.629
C -0.699 -2.950 -0.458
C -1.281 0.088 0.664
H 2.365 -0.803 0.543
C 1.024 2.740 -1.770
C 1.508 1.331 -2.108
H -2.521 -2.638 0.561
O 0.811 -1.193 -0.782
H 2.769 0.356 -3.582
N -3.484 2.124 4.449
C 2.192 0.721 -0.923
H -1.486 -0.720 4.441
C 2.450 1.361 -3.310
H 3.057 1.237 -0.520
H 1.963 1.815 -4.173
C -0.615 -1.028 1.171
C 0.155 -1.934 0.244
H 1.867 3.374 -1.490
H -1.210 0.311 -0.391
C -1.982 -3.190 -0.196
H 0.919 -2.462 0.831
H -0.179 -3.512 -1.224
C -2.017 0.907 1.506
C -0.689 -1.312 2.531
C -1.427 -0.503 3.384
SMILES: C=C[C@@H](O/C=C\C(C)C)c1ccc(C#N)cc1

38
C16H18N2S2
H -0.640 -2.151 1.964
C 0.768 1.931 -1.899
C -2.128 -0.323 -2.647
H -3.391 2.941 -4.146
H 1.204 -2.993 3.496
C 1.999 -2.621 2.844
H 4.016 -1.900 3.237
C -1.276 0.801 -2.544
C -3.024 2.016 -3.713
S 0.639 -0.674 -1.146
C -0.420 -0.770 0.341
C 1.427 -1.595 1.872
C 0.110 -1.928 1.198
C 0.003 0.786 -1.912
C -0.520 0.545 1.114
C -1.739 2.012 -3.111
H 2.509 0.101 4.376
H 2.458 -3.474 2.348
C 0.308 3.126 -2.493
H -1.302 4.085 -3.523
H -1.805 -1.281 -2.265
S 1.032 1.134 1.833
C -0.930 3.171 -3.079
H 1.729 1.906 -1.404
C 3.011 -1.787 3.645
N 2.574 -0.379 3.491
H 0.934 4.006 -2.467
H 3.041 -2.086 4.693
H 0.440 -0.510 3.437
N -3.813 0.972 -3.790
H -4.010 -1.040 -3.351
C 1.314 -0.383 2.779
H 2.182 -1.359 1.118
H -1.428 -1.021 0.004
H 0.208 -2.822 0.578
C -3.347 -0.191 -3.259
H -0.882 1.342 0.467
H -1.253 0.413 1.915
SMILES: c1cc(S[C@@H]2CS[C@@H]3NCC[C@H]3C2)c2ccncc2c1

38
C16H18N2S2
H -1.179 -0.990 1.111
H 1.703 2.158 5.300
H 0.668 -2.463 4.823
C 0.956 -1.661 4.159
H -0.945 1.213 -2.396
N 2.203 2.953 3.483
H 2.697 3.530 1.559
H 0.197 0.606 -0.194
C 0.145 -0.439 -0.506
C 0.268 -0.520 -2.030
C -2.235 -0.459 -2.318
C -2.462 0.467 -4.484
H 1.082 -0.188 5.704
H 2.315 1.322 0.525
C -0.906 0.164 -2.705
C 1.569 0.638 3.771
H -0.297 0.755 -4.731
H -3.999 -0.389 -3.361
H -0.793 -0.931 -4.555
C 2.148 1.469 1.582
H -2.168 -1.550 -2.451
C 2.368 2.692 2.159
C -0.995 0.091 -4.225
C 1.722 0.387 2.387
H -2.883 -0.092 -5.320
H -1.204 -2.103 -0.258
H 1.209 -0.062 -2.339
C -1.147 -1.049 0.024
C 1.078 -1.915 2.775
C 1.446 -0.924 1.894
N -3.175 0.174 -3.217
H 0.305 -1.572 -2.333
H -2.554 1.528 -4.713
C 1.186 -0.402 4.649
H 0.873 -2.904 2.391
C 1.824 1.952 4.241
S -2.621 -0.177 -0.573
S 1.601 -1.309 0.174
SMILES: c1cc(S[C@@H]2CS[C@H]3NCC[C@@H]3C2)c2ccncc2c1

38
C16H18N2S2
C 1.507 3.030 2.083
H 1.192 -2.084 -4.513
C 0.977 -2.429 -2.393
H -2.836 0.487 2.184
C 1.862 -3.425 -0.009
H 1.360 1.194 0.930
H -0.683 3.308 0.229
H -0.814 1.095 -0.890
C 0.153 -2.279 -1.253
S -0.801 1.182 3.281
H 2.245 -3.844 0.911
H -0.185 -0.436 0.991
C 0.547 -1.954 -3.653
H 0.030 -2.759 0.856
H 1.536 2.624 -0.076
C 0.636 -2.816 -0.037
H 1.998 2.366 2.798
H -1.786 3.172 2.336
H 2.872 -3.192 -3.095
C -1.819 0.094 2.258
C -0.453 2.392 0.778
C -1.203 -0.061 0.879
N 2.674 -3.557 -1.093
H -2.265 1.549 -0.017
C -1.491 -1.162 -2.637
C 2.229 -3.077 -2.229
C -0.813 2.695 2.229
H 0.283 3.761 3.608
H -1.862 -0.861 2.781
C -1.220 1.253 0.111
C 1.076 2.240 0.832
S -2.159 -1.351 -0.002
H -1.012 -0.981 -4.734
H 2.190 3.843 1.846
N 0.250 3.588 2.613
C -0.673 -1.343 -3.774
H -2.441 -0.656 -2.734
C -1.099 -1.607 -1.395
SMILES: c1cc(S[C@@H]2CS[C@H]3NCC[C@H]3C2)c2ccncc2c1

24
C11H11ClS
C -0.981 0.356 0.946
C -2.102 -0.053 -1.255
C 0.281 0.151 1.747
H 3.608 1.191 1.509
H 1.768 0.252 0.116
S -2.096 1.436 1.453
C -1.433 -1.861 -2.675
H 0.950 2.795 1.648
H 0.441 -0.911 1.946
H 0.168 -3.095 -1.966
H 0.445 -1.823 0.114
H 2.074 2.718 0.216
C -0.313 -1.513 -0.588
Cl -1.622 -2.757 -4.140
C 2.596 1.315 1.864
C -1.132 -0.411 -0.310
H -3.003 -0.483 -3.157
C -2.256 -0.766 -2.431
H -2.733 0.800 -1.051
C 1.482 0.739 1.038
H 0.153 0.649 2.707
C 1.680 2.225 1.091
C -0.462 -2.242 -1.761
H 2.484 1.287 2.938
SMILES: S=C(CC1CC1)c1ccc(Cl)cc1

40
C11H17ClN4O7
H 2.669 -0.854 3.348
H 2.338 2.116 -2.547
C 1.302 0.447 -0.819
H -0.475 -2.934 -1.541
H -1.198 1.589 -1.083
H -2.723 1.472 0.695
N -0.090 -2.155 1.119
N 1.901 -1.203 2.799
O -1.187 -2.672 1.219
O -2.514 -1.786 -2.168
C 0.476 2.402 -0.004
C -2.123 -0.886 -1.236
O 1.378 0.949 2.395
H -3.475 -1.713 -2.180
H -0.591 1.605 2.676
H -2.132 -0.633 1.649
H 0.387 3.224 -0.716
C -0.722 1.453 -0.114
H 2.008 -2.100 2.360
Cl 2.729 -0.612 -0.469
C -0.081 0.018 -0.166
H -1.748 2.876 1.109
H 0.992 -1.961 -1.494
H -0.110 -1.806 -2.862
C -1.733 1.791 0.993
H 0.595 2.797 1.001
N -1.426 1.195 2.279
C 1.207 -0.234 2.157
O 1.660 1.656 -0.285
O -2.928 -0.190 -0.657
C 2.107 1.128 -2.938
C -1.252 -0.223 2.135
H 3.005 0.513 -2.932
C -0.045 -1.967 -1.790
H 1.714 1.203 -3.945
O 1.074 0.507 -2.173
C 0.002 -0.632 1.284
N -0.774 -0.903 -1.077
O 0.933 -2.781 0.864
H -1.148 -0.695 3.112
SMILES: CO[C@@]1(Cl)OC[C@@H]2CNC[C@@](C(N)=O)([N+](=O)[O-])[C@@]21N(C)C(=O)O